Computed positions (bohr) and forces (hartree/bohr, ±0.00018), a distorted molecule. Atoms in the order of the SMILES, hydrogens last

## CO/C=C/[C@@H](O)[S@@](C)=O

Energy above the relaxed shape: 0.0082 hartree

atom x y z Fx Fy Fz
C1 -0.510 -2.912 -5.874 0.0135 -0.0223 0.0235
O2 -1.674 -0.586 -5.533 -0.0033 0.0163 0.0117
C3 -1.582 0.391 -3.148 -0.0147 0.0001 -0.0220
C4 -0.596 -0.708 -1.131 -0.0002 0.0205 0.0224
C5 -0.743 0.598 1.422 0.0048 0.0149 -0.0377
O6 -1.971 -0.799 3.167 -0.0037 -0.0188 0.0278
S7 2.547 1.143 2.510 -0.0115 0.0303 -0.0049
C8 1.748 3.384 4.987 -0.0044 -0.0201 0.0191
O9 3.063 -1.248 3.798 0.0075 -0.0289 0.0149
H10 -0.696 -3.352 -7.810 -0.0002 -0.0050 -0.0208
H11 -1.385 -4.457 -4.755 -0.0006 0.0106 -0.0039
H12 1.508 -2.906 -5.327 -0.0069 0.0048 -0.0040
H13 -2.623 2.173 -3.116 0.0070 -0.0049 0.0034
H14 0.312 -2.492 -1.146 0.0064 -0.0137 -0.0023
H15 -1.708 2.413 1.269 0.0035 0.0033 -0.0036
H16 -0.673 -1.870 3.921 -0.0025 -0.0034 0.0019
H17 1.217 5.159 4.138 -0.0020 0.0057 -0.0009
H18 0.187 2.525 6.152 0.0132 0.0101 -0.0144
H19 3.406 3.588 6.237 -0.0059 0.0004 -0.0101